# Bond strengths (computed, isolated molecules, 298.15 K, from a machine-learned potential, ±0.5 kcal/mol)

## CC(=O)ON1CCN(C(N)=O)CC1

bond	radicals formed	bond dissociation enthalpy (kcal/mol)
N-O	CC([O])=O + NC(=O)N1CC[N]CC1	54.4
C-O	C[C]=O + NC(=O)N1CCN([O])CC1	67.3
C-N	CC(=O)ON1CC[N]CC1 + N[C]=O	89.7
C-C	[CH3] + NC(=O)N1CCN(O[C]=O)CC1	92.1
C-H	CC(=O)ON1C[CH]N(C(N)=O)CC1 + [H]	94.0
C-N	CC(=O)ON1CCN([C]=O)CC1 + [NH2]	95.0
C-H	CC(=O)ON1[CH]CN(C(N)=O)CC1 + [H]	97.1
C-H	[CH2]C(=O)ON1CCN(C(N)=O)CC1 + [H]	98.6
N-H	CC(=O)ON1CCN(C([NH])=O)CC1 + [H]	107.0

## CC(=O)ON1CCN(C)CC1

bond	radicals formed	bond dissociation enthalpy (kcal/mol)
N-O	CC([O])=O + CN1CC[N]CC1	54.2
C-O	C[C]=O + CN1CCN([O])CC1	65.9
C-N	CC(=O)ON1CC[N]CC1 + [CH3]	80.4
C-C	[CH3] + CN1CCN(O[C]=O)CC1	91.3
C-H	CC(=O)ON1C[CH]N(C)CC1 + [H]	92.3
C-H	[CH2]N1CCN(OC(C)=O)CC1 + [H]	92.4
C-H	CC(=O)ON1[CH]CN(C)CC1 + [H]	95.7
C-H	[CH2]C(=O)ON1CCN(C)CC1 + [H]	97.6

## CC(=O)ON1CCN(C2CC2)CC1

bond	radicals formed	bond dissociation enthalpy (kcal/mol)
N-O	CC([O])=O + C1CN(C2CC2)CC[N]1	55.1
C-O	C[C]=O + [O]N1CCN(C2CC2)CC1	66.7
C-C	[CH3] + O=[C]ON1CCN(C2CC2)CC1	91.7
C-N	CC(=O)ON1CC[N]CC1 + [CH]1CC1	92.6
C-H	CC(=O)ON1C[CH]N(C2CC2)CC1 + [H]	93.8
C-H	CC(=O)ON1[CH]CN(C2CC2)CC1 + [H]	96.5
C-H	[CH2]C(=O)ON1CCN(C2CC2)CC1 + [H]	98.4
C-H	CC(=O)ON1CCN([C]2CC2)CC1 + [H]	100.0
C-H	CC(=O)ON1CCN(C2[CH]C2)CC1 + [H]	109.6

## CC(=O)ON1CCN(C=O)CC1

bond	radicals formed	bond dissociation enthalpy (kcal/mol)
N-O	CC([O])=O + O=CN1CC[N]CC1	54.9
C-O	C[C]=O + [O]N1CCN(C=O)CC1	67.3
C-C	[CH3] + O=[C]ON1CCN(C=O)CC1	92.5
C-H	CC(=O)ON1CCN([C]=O)CC1 + [H]	94.5
C-N	CC(=O)ON1CC[N]CC1 + [CH]=O	94.8
C-H	CC(=O)ON1C[CH]N(C=O)CC1 + [H]	94.9
C-H	CC(=O)ON1[CH]CN(C=O)CC1 + [H]	96.8
C-H	[CH2]C(=O)ON1CCN(C=O)CC1 + [H]	98.5

## CC(=O)ON1CCN(CN)CC1

bond	radicals formed	bond dissociation enthalpy (kcal/mol)
N-O	CC([O])=O + NCN1CC[N]CC1	55.1
C-O	C[C]=O + NCN1CCN([O])CC1	66.7
C-N	CC(=O)ON1CC[N]CC1 + [CH2]N	77.3
C-N	[CH2]N1CCN(OC(C)=O)CC1 + [NH2]	80.9
C-C	[CH3] + NCN1CCN(O[C]=O)CC1	91.8
C-H	CC(=O)ON1CCN([CH]N)CC1 + [H]	92.3
C-H	CC(=O)ON1C[CH]N(CN)CC1 + [H]	93.3
C-H	CC(=O)ON1[CH]CN(CN)CC1 + [H]	96.7
C-H	[CH2]C(=O)ON1CCN(CN)CC1 + [H]	98.4
N-H	CC(=O)ON1CCN(C[NH])CC1 + [H]	101.0

## CC(=O)ON1CCN(CO)CC1

bond	radicals formed	bond dissociation enthalpy (kcal/mol)
N-O	CC([O])=O + OCN1CC[N]CC1	55.0
C-O	C[C]=O + [O]N1CCN(CO)CC1	66.7
C-N	CC(=O)ON1CC[N]CC1 + [CH2]O	82.8
C-O	[CH2]N1CCN(OC(C)=O)CC1 + [OH]	90.7
C-C	[CH3] + O=[C]ON1CCN(CO)CC1	91.9
C-H	CC(=O)ON1C[CH]N(CO)CC1 + [H]	92.8
C-H	CC(=O)ON1CCN([CH]O)CC1 + [H]	96.0
C-H	CC(=O)ON1[CH]CN(CO)CC1 + [H]	96.4
C-H	[CH2]C(=O)ON1CCN(CO)CC1 + [H]	98.3
O-H	CC(=O)ON1CCN(C[O])CC1 + [H]	105.1